## Proton affinities, computed (gas phase, 298.15 K, machine-learned potential, ±1.8 kJ/mol)

### CCOC=O

| ion formed | atom | proton affinity (kJ/mol) |
| --- | --- | --- |
| CCOC=[OH+] | O | 796.3 |
| CC[OH+]C=O | O | 716.6 |

### OC1CCN(Cl)CC1

| ion formed | atom | proton affinity (kJ/mol) |
| --- | --- | --- |
| OC1CC[NH+](Cl)CC1 | N | 900.7 |